## Deprotonation enthalpies (computed, isolated molecules, 298.15 K, ±0.02 eV)

### CP(C)C1C(=O)NC1CCl

ion formed: atom | deprotonation enthalpy (eV)
CP(C)C1C(=O)[N-]C1CCl: N | 15.003
CP(C)[C-]1C(=O)NC1CCl: C | 15.390

### CS(=O)(=O)C1C(=O)NC1CC(=O)O

CS(=O)(=O)C1C(=O)NC1CC(=O)[O-]: O | 14.216
CS(=O)(=O)C1C(=O)[N-]C1CC(=O)O: N | 14.700
CS(=O)(=O)[C-]1C(=O)NC1CC(=O)O: C | 14.924
CS(=O)(=O)C1C(=O)NC1[CH-]C(=O)O: C | 14.998
[CH2-]S(=O)(=O)C1C(=O)NC1CC(=O)O: C | 15.515

### CS(=O)(=O)C1C(=O)NC1c1ccc(N)cc1

CS(=O)(=O)C1C(=O)[N-]C1c1ccc(N)cc1: N | 14.750
CS(=O)(=O)[C-]1C(=O)NC1c1ccc(N)cc1: C | 15.074
CS(=O)(=O)C1C(=O)NC1c1ccc([NH-])cc1: N | 15.378
[CH2-]S(=O)(=O)C1C(=O)NC1c1ccc(N)cc1: C | 15.594

### CS(=O)(=O)C1CC(=O)N1

CS(=O)(=O)C1CC(=O)[N-]1: N | 14.691
CS(=O)(=O)C1[CH-]C(=O)N1: C | 15.287
[CH2-]S(=O)(=O)C1CC(=O)N1: C | 15.349
CS(=O)(=O)[C-]1CC(=O)N1: C | 15.605

### CS(=O)(=O)C1CNC1=O

CS(=O)(=O)C1C[N-]C1=O: N | 14.843
CS(=O)(=O)[C-]1CNC1=O: C | 15.123
[CH2-]S(=O)(=O)C1CNC1=O: C | 15.654

### CS(=O)(=O)C1NC(=O)C1c1ccccc1

CS(=O)(=O)C1[N-]C(=O)C1c1ccccc1: N | 14.550
CS(=O)(=O)C1NC(=O)[C-]1c1ccccc1: C | 14.659
[CH2-]S(=O)(=O)C1NC(=O)C1c1ccccc1: C | 15.242
CS(=O)(=O)[C-]1NC(=O)C1c1ccccc1: C | 15.442

### CS(=O)C1C(=O)NC1CCl

CS(=O)C1C(=O)[N-]C1CCl: N | 14.668
CS(=O)[C-]1C(=O)NC1CCl: C | 15.029
[CH2-]S(=O)C1C(=O)NC1CCl: C | 15.819

### CS(=O)C1CNC1=O

CS(=O)C1C[N-]C1=O: N | 14.915
CS(=O)[C-]1CNC1=O: C | 15.378
[CH2-]S(=O)C1CNC1=O: C | 16.015